Computed bonds broken and formed (gas phase, 298.15 K, bond dissociation enthalpies in kJ/mol, ±2 kJ/mol)

O=CCCC1CC1 + bromine (BrBr) -> O=CBr + BrCCC1CC1; broken C-C in O=CCCC1CC1 351.2, Br-Br in bromine (BrBr) 192.5; formed C-Br in O=CBr 283.1, C-Br in BrCCC1CC1 299.1; ΔH 543.7 - 582.2 = -38.5 kJ/mol